Calculated bond strengths (isolated molecules, 298.15 K, some bonds left out, ±0.5 kcal/mol)

C=Cc1ccnc(C=C)n1

{"bond": "C-C", "radicals_formed": "C=Cc1ccn[c]n1 + [CH]=C (vinyl radical)", "bond_dissociation_enthalpy_kcal_per_mol": 114.5}
{"bond": "C-H", "radicals_formed": "C=Cc1[c]cnc(C=C)n1 + [H] (hydrogen atom)", "bond_dissociation_enthalpy_kcal_per_mol": 114.5}
{"bond": "C-H", "radicals_formed": "[CH]=Cc1nccc(C=C)n1 + [H] (hydrogen atom)", "bond_dissociation_enthalpy_kcal_per_mol": 112.4}
{"bond": "C-H", "radicals_formed": "C=[C]c1nccc(C=C)n1 + [H] (hydrogen atom)", "bond_dissociation_enthalpy_kcal_per_mol": 112.3}
{"bond": "C-C", "radicals_formed": "[CH]=C (vinyl radical) + C=Cc1n[c]ccn1", "bond_dissociation_enthalpy_kcal_per_mol": 111.8}
{"bond": "C-H", "radicals_formed": "[CH]=Cc1ccnc(C=C)n1 + [H] (hydrogen atom)", "bond_dissociation_enthalpy_kcal_per_mol": 111.6}
{"bond": "C-H", "radicals_formed": "C=[C]c1ccnc(C=C)n1 + [H] (hydrogen atom)", "bond_dissociation_enthalpy_kcal_per_mol": 111.1}
{"bond": "C-H", "radicals_formed": "C=Cc1c[c]nc(C=C)n1 + [H] (hydrogen atom)", "bond_dissociation_enthalpy_kcal_per_mol": 106.2}

CCC(N)C(=O)OCC(C)(C)C

{"bond": "C-H", "radicals_formed": "[CH2]C(C)(C)COC(=O)C(N)CC + [H] (hydrogen atom)", "bond_dissociation_enthalpy_kcal_per_mol": 102.8}
{"bond": "C-H", "radicals_formed": "[CH2]CC(N)C(=O)OCC(C)(C)C + [H] (hydrogen atom)", "bond_dissociation_enthalpy_kcal_per_mol": 101.5}
{"bond": "N-H", "radicals_formed": "CCC([NH])C(=O)OCC(C)(C)C + [H] (hydrogen atom)", "bond_dissociation_enthalpy_kcal_per_mol": 100.5}
{"bond": "C-H", "radicals_formed": "C[CH]C(N)C(=O)OCC(C)(C)C + [H] (hydrogen atom)", "bond_dissociation_enthalpy_kcal_per_mol": 99.3}
{"bond": "C-O", "radicals_formed": "CCC(N)[C]=O + CC(C)(C)C[O]", "bond_dissociation_enthalpy_kcal_per_mol": 99.0}
{"bond": "C-H", "radicals_formed": "CCC(N)C(=O)O[CH]C(C)(C)C + [H] (hydrogen atom)", "bond_dissociation_enthalpy_kcal_per_mol": 98.9}
{"bond": "C-C", "radicals_formed": "[CH3] (methyl radical) + [CH2]C(N)C(=O)OCC(C)(C)C", "bond_dissociation_enthalpy_kcal_per_mol": 90.4}
{"bond": "C-C", "radicals_formed": "CCC(N)C(=O)OC[C](C)C + [CH3] (methyl radical)", "bond_dissociation_enthalpy_kcal_per_mol": 88.3}
{"bond": "C-C", "radicals_formed": "[CH2]OC(=O)C(N)CC + C[C](C)C (tert-butyl radical)", "bond_dissociation_enthalpy_kcal_per_mol": 87.8}
{"bond": "C-C", "radicals_formed": "CC[CH]N + CC(C)(C)CO[C]=O", "bond_dissociation_enthalpy_kcal_per_mol": 86.8}
{"bond": "C-N", "radicals_formed": "CC[CH]C(=O)OCC(C)(C)C + [NH2] (amino radical)", "bond_dissociation_enthalpy_kcal_per_mol": 81.0}
{"bond": "C-H", "radicals_formed": "CC[C](N)C(=O)OCC(C)(C)C + [H] (hydrogen atom)", "bond_dissociation_enthalpy_kcal_per_mol": 79.5}
{"bond": "C-C", "radicals_formed": "[CH2]C (ethyl radical) + CC(C)(C)COC(=O)[CH]N", "bond_dissociation_enthalpy_kcal_per_mol": 70.5}

C=CCC1C=CCC1

{"bond": "C-H", "radicals_formed": "C=CCC1[C]=CCC1 + [H] (hydrogen atom)", "bond_dissociation_enthalpy_kcal_per_mol": 113.9}
{"bond": "C-H", "radicals_formed": "C=CCC1C=[C]CC1 + [H] (hydrogen atom)", "bond_dissociation_enthalpy_kcal_per_mol": 113.5}
{"bond": "C-H", "radicals_formed": "[CH]=CCC1C=CCC1 + [H] (hydrogen atom)", "bond_dissociation_enthalpy_kcal_per_mol": 111.1}
{"bond": "C-H", "radicals_formed": "C=[C]CC1C=CCC1 + [H] (hydrogen atom)", "bond_dissociation_enthalpy_kcal_per_mol": 107.7}
{"bond": "C-C", "radicals_formed": "[CH]=C (vinyl radical) + [CH2]C1C=CCC1", "bond_dissociation_enthalpy_kcal_per_mol": 100.8}
{"bond": "C-H", "radicals_formed": "C=CCC1[CH]CC=C1 + [H] (hydrogen atom)", "bond_dissociation_enthalpy_kcal_per_mol": 97.1}
{"bond": "C-H", "radicals_formed": "C=C[CH]C1C=CCC1 + [H] (hydrogen atom)", "bond_dissociation_enthalpy_kcal_per_mol": 85.6}
{"bond": "C-H", "radicals_formed": "C=CCC1C=C[CH]C1 + [H] (hydrogen atom)", "bond_dissociation_enthalpy_kcal_per_mol": 84.3}
{"bond": "C-H", "radicals_formed": "C=CC[C]1C=CCC1 + [H] (hydrogen atom)", "bond_dissociation_enthalpy_kcal_per_mol": 82.8}
{"bond": "C-C", "radicals_formed": "[CH2]C=C (allyl radical) + [CH]1C=CCC1", "bond_dissociation_enthalpy_kcal_per_mol": 59.3}

C#Cc1nn[nH]n1

{"bond": "C-C", "radicals_formed": "[C]#C + [c]1nn[nH]n1", "bond_dissociation_enthalpy_kcal_per_mol": 145.5}
{"bond": "C-H", "radicals_formed": "[C]#Cc1nn[nH]n1 + [H] (hydrogen atom)", "bond_dissociation_enthalpy_kcal_per_mol": 134.5}
{"bond": "N-H", "radicals_formed": "C#CC1=N[N]N=N1 + [H] (hydrogen atom)", "bond_dissociation_enthalpy_kcal_per_mol": 107.0}

CCCC(=O)N=C[N+](=O)[O-]

{"bond": "C-H", "radicals_formed": "CCCC(=O)N=[C][N+](=O)[O-] + [H] (hydrogen atom)", "bond_dissociation_enthalpy_kcal_per_mol": 104.4}
{"bond": "C-H", "radicals_formed": "[CH2]CCC(=O)N=C[N+](=O)[O-] + [H] (hydrogen atom)", "bond_dissociation_enthalpy_kcal_per_mol": 102.2}
{"bond": "C-H", "radicals_formed": "C[CH]CC(=O)N=C[N+](=O)[O-] + [H] (hydrogen atom)", "bond_dissociation_enthalpy_kcal_per_mol": 99.4}
{"bond": "C-H", "radicals_formed": "CC[CH]C(=O)N=C[N+](=O)[O-] + [H] (hydrogen atom)", "bond_dissociation_enthalpy_kcal_per_mol": 93.6}
{"bond": "C-C", "radicals_formed": "[CH3] (methyl radical) + [CH2]CC(=O)N=C[N+](=O)[O-]", "bond_dissociation_enthalpy_kcal_per_mol": 90.4}
{"bond": "C-C", "radicals_formed": "[CH2]C (ethyl radical) + [CH2]C(=O)N=C[N+](=O)[O-]", "bond_dissociation_enthalpy_kcal_per_mol": 86.2}
{"bond": "C-N", "radicals_formed": "CCC[C]=O + [N]=C[N+](=O)[O-]", "bond_dissociation_enthalpy_kcal_per_mol": 82.1}
{"bond": "C-C", "radicals_formed": "[CH2]CC + O=[C]N=C[N+](=O)[O-]", "bond_dissociation_enthalpy_kcal_per_mol": 63.8}
{"bond": "C-N", "radicals_formed": "[CH]=NC(=O)CCC + O=[N+][O-]", "bond_dissociation_enthalpy_kcal_per_mol": 56.7}

CNc1ccc2c(c1)CC(OC(F)(F)F)CC2

{"bond": "C-F", "radicals_formed": "CNc1ccc2c(c1)CC(O[C](F)F)CC2 + [F] (fluorine atom)", "bond_dissociation_enthalpy_kcal_per_mol": 127.9}
{"bond": "C-H", "radicals_formed": "CNc1[c]cc2c(c1)CC(OC(F)(F)F)CC2 + [H] (hydrogen atom)", "bond_dissociation_enthalpy_kcal_per_mol": 113.3}
{"bond": "C-H", "radicals_formed": "CNc1[c]c2c(cc1)CCC(OC(F)(F)F)C2 + [H] (hydrogen atom)", "bond_dissociation_enthalpy_kcal_per_mol": 112.7}
{"bond": "C-H", "radicals_formed": "CNc1c[c]c2c(c1)CC(OC(F)(F)F)CC2 + [H] (hydrogen atom)", "bond_dissociation_enthalpy_kcal_per_mol": 112.3}
{"bond": "C-O", "radicals_formed": "CNc1ccc2c(c1)CC([O])CC2 + F[C](F)F", "bond_dissociation_enthalpy_kcal_per_mol": 105.9}
{"bond": "C-N", "radicals_formed": "C[NH] + FC(F)(F)OC1CCc2cc[c]cc2C1", "bond_dissociation_enthalpy_kcal_per_mol": 100.8}
{"bond": "C-O", "radicals_formed": "CNc1ccc2c(c1)C[CH]CC2 + [O]C(F)(F)F", "bond_dissociation_enthalpy_kcal_per_mol": 100.5}
{"bond": "C-H", "radicals_formed": "CNc1ccc2c(c1)CC(OC(F)(F)F)[CH]C2 + [H] (hydrogen atom)", "bond_dissociation_enthalpy_kcal_per_mol": 99.9}
{"bond": "C-H", "radicals_formed": "CNc1ccc2c(c1)C[C](OC(F)(F)F)CC2 + [H] (hydrogen atom)", "bond_dissociation_enthalpy_kcal_per_mol": 99.1}
{"bond": "C-H", "radicals_formed": "[CH2]Nc1ccc2c(c1)CC(OC(F)(F)F)CC2 + [H] (hydrogen atom)", "bond_dissociation_enthalpy_kcal_per_mol": 91.5}
{"bond": "N-H", "radicals_formed": "C[N]c1ccc2c(c1)CC(OC(F)(F)F)CC2 + [H] (hydrogen atom)", "bond_dissociation_enthalpy_kcal_per_mol": 88.1}
{"bond": "C-H", "radicals_formed": "CNc1ccc2c(c1)[CH]C(OC(F)(F)F)CC2 + [H] (hydrogen atom)", "bond_dissociation_enthalpy_kcal_per_mol": 87.0}
{"bond": "C-H", "radicals_formed": "CNc1ccc2c(c1)CC(OC(F)(F)F)C[CH]2 + [H] (hydrogen atom)", "bond_dissociation_enthalpy_kcal_per_mol": 85.1}
{"bond": "C-N", "radicals_formed": "[CH3] (methyl radical) + [NH]c1ccc2c(c1)CC(OC(F)(F)F)CC2", "bond_dissociation_enthalpy_kcal_per_mol": 71.8}

NC1CCC(CO)C1

{"bond": "O-H", "radicals_formed": "NC1CCC(C[O])C1 + [H] (hydrogen atom)", "bond_dissociation_enthalpy_kcal_per_mol": 107.0}
{"bond": "N-H", "radicals_formed": "[NH]C1CCC(CO)C1 + [H] (hydrogen atom)", "bond_dissociation_enthalpy_kcal_per_mol": 101.4}
{"bond": "C-H", "radicals_formed": "NC1[CH]C(CO)CC1 + [H] (hydrogen atom)", "bond_dissociation_enthalpy_kcal_per_mol": 99.0}
{"bond": "C-H", "radicals_formed": "NC1[CH]CC(CO)C1 + [H] (hydrogen atom)", "bond_dissociation_enthalpy_kcal_per_mol": 97.8}
{"bond": "C-O", "radicals_formed": "[CH2]C1CCC(N)C1 + [OH] (hydroxyl radical)", "bond_dissociation_enthalpy_kcal_per_mol": 97.7}
{"bond": "C-H", "radicals_formed": "NC1C[CH]C(CO)C1 + [H] (hydrogen atom)", "bond_dissociation_enthalpy_kcal_per_mol": 97.3}
{"bond": "C-H", "radicals_formed": "NC1CC[C](CO)C1 + [H] (hydrogen atom)", "bond_dissociation_enthalpy_kcal_per_mol": 97.3}
{"bond": "C-H", "radicals_formed": "N[C]1CCC(CO)C1 + [H] (hydrogen atom)", "bond_dissociation_enthalpy_kcal_per_mol": 93.8}
{"bond": "C-H", "radicals_formed": "NC1CCC([CH]O)C1 + [H] (hydrogen atom)", "bond_dissociation_enthalpy_kcal_per_mol": 92.9}
{"bond": "C-N", "radicals_formed": "[NH2] (amino radical) + OCC1C[CH]CC1", "bond_dissociation_enthalpy_kcal_per_mol": 87.3}
{"bond": "C-C", "radicals_formed": "NC1C[CH]CC1 + [CH2]O", "bond_dissociation_enthalpy_kcal_per_mol": 86.9}

CN(C=CS(C)(=O)=O)Cc1ccc(N)cc1

{"bond": "C-H", "radicals_formed": "CN(C=[C]S(C)(=O)=O)Cc1ccc(N)cc1 + [H] (hydrogen atom)", "bond_dissociation_enthalpy_kcal_per_mol": 113.4}
{"bond": "C-H", "radicals_formed": "CN(C=CS(C)(=O)=O)Cc1c[c]c(N)cc1 + [H] (hydrogen atom)", "bond_dissociation_enthalpy_kcal_per_mol": 113.3}
{"bond": "C-H", "radicals_formed": "CN(C=CS(C)(=O)=O)Cc1[c]cc(N)cc1 + [H] (hydrogen atom)", "bond_dissociation_enthalpy_kcal_per_mol": 112.5}
{"bond": "C-H", "radicals_formed": "CN([C]=CS(C)(=O)=O)Cc1ccc(N)cc1 + [H] (hydrogen atom)", "bond_dissociation_enthalpy_kcal_per_mol": 107.2}
{"bond": "C-N", "radicals_formed": "CN(C=CS(C)(=O)=O)Cc1cc[c]cc1 + [NH2] (amino radical)", "bond_dissociation_enthalpy_kcal_per_mol": 104.8}
{"bond": "C-N", "radicals_formed": "C[N]Cc1ccc(N)cc1 + [CH]=CS(C)(=O)=O", "bond_dissociation_enthalpy_kcal_per_mol": 104.2}
{"bond": "C-H", "radicals_formed": "[CH2]S(=O)(=O)C=CN(C)Cc1ccc(N)cc1 + [H] (hydrogen atom)", "bond_dissociation_enthalpy_kcal_per_mol": 102.9}
{"bond": "C-C", "radicals_formed": "[CH2]N(C)C=CS(C)(=O)=O + Nc1cc[c]cc1", "bond_dissociation_enthalpy_kcal_per_mol": 96.5}
{"bond": "C-H", "radicals_formed": "[CH2]N(C=CS(C)(=O)=O)Cc1ccc(N)cc1 + [H] (hydrogen atom)", "bond_dissociation_enthalpy_kcal_per_mol": 92.9}
{"bond": "N-H", "radicals_formed": "CN(C=CS(C)(=O)=O)Cc1ccc([NH])cc1 + [H] (hydrogen atom)", "bond_dissociation_enthalpy_kcal_per_mol": 91.3}
{"bond": "C-S", "radicals_formed": "[CH]=CN(C)Cc1ccc(N)cc1 + C[S](=O)=O", "bond_dissociation_enthalpy_kcal_per_mol": 88.9}
{"bond": "C-H", "radicals_formed": "CN([CH]c1ccc(N)cc1)C=CS(C)(=O)=O + [H] (hydrogen atom)", "bond_dissociation_enthalpy_kcal_per_mol": 85.8}
{"bond": "C-N", "radicals_formed": "[CH3] (methyl radical) + CS(=O)(=O)C=C[N]Cc1ccc(N)cc1", "bond_dissociation_enthalpy_kcal_per_mol": 77.5}
{"bond": "C-S", "radicals_formed": "CN(C=C[S](=O)=O)Cc1ccc(N)cc1 + [CH3] (methyl radical)", "bond_dissociation_enthalpy_kcal_per_mol": 70.9}
{"bond": "C-N", "radicals_formed": "C[N]C=CS(C)(=O)=O + [CH2]c1ccc(N)cc1", "bond_dissociation_enthalpy_kcal_per_mol": 64.8}